Calculated tautomers (isolated molecules, 298.15 K, ±0.4 kcal/mol):

tautomer A: tautomer B | ΔH (A to B) (kcal/mol) | ΔG (A to B) (kcal/mol)
- Nc1ncc(C=O)cn1: N=c1ncc(C=O)c[nH]1 | 15.8 | 16.2
- Nc1ncc(C=O)cn1: N=C1N=CC(C=O)C=N1 | 39.9 | 39.8
- Nc1ncc(C=O)cn1: N=C1N=CC(=CO)C=N1 | 35.8 | 36.1
- Nc1ncc(CO)cn1: N=c1ncc(CO)c[nH]1 | 16.9 | 16.9
- Nc1ncc(F)cn1: N=c1ncc(F)c[nH]1 | 20.0 | 19.6
- O=Cc1cnc(O)nc1: O=C1N=CC(=CO)C=N1 | 26.1 | 25.7
- O=Cc1cnc(O)nc1: O=CC1C=NC(=O)N=C1 | 29.7 | 29.0
- O=Cc1cnc(O)nc1: O=Cc1cnc(=O)[nH]c1 | 1.7 | 1.5